# Calculated enthalpies of homolysis (isolated molecules, 298.15 K, ±0.5 kcal/mol)

## CC1=CC(=O)C=CC1=O

{"bond": "C-C", "radicals_formed": "methyl radical ([CH3]) + O=C1[C]=CC(=O)C=C1", "enthalpy_of_homolysis_kcal_per_mol": 106.2}
{"bond": "C-H", "radicals_formed": "[CH2]C1=CC(=O)C=CC1=O + hydrogen atom ([H])", "enthalpy_of_homolysis_kcal_per_mol": 87.1}
{"bond": "C-H", "radicals_formed": "CC1=[C]C(=O)C=CC1=O + hydrogen atom ([H])", "enthalpy_of_homolysis_kcal_per_mol": 113.0}
{"bond": "C-H", "radicals_formed": "CC1=CC(=O)[C]=CC1=O + hydrogen atom ([H])", "enthalpy_of_homolysis_kcal_per_mol": 113.0}
{"bond": "C-H", "radicals_formed": "CC1=CC(=O)C=[C]C1=O + hydrogen atom ([H])", "enthalpy_of_homolysis_kcal_per_mol": 112.9}

## CCC1=CC(=O)C=CC1=O

{"bond": "C-C", "radicals_formed": "methyl radical ([CH3]) + [CH2]C1=CC(=O)C=CC1=O", "enthalpy_of_homolysis_kcal_per_mol": 74.8}
{"bond": "C-C", "radicals_formed": "ethyl radical ([CH2]C) + O=C1[C]=CC(=O)C=C1", "enthalpy_of_homolysis_kcal_per_mol": 105.0}
{"bond": "C-H", "radicals_formed": "[CH2]CC1=CC(=O)C=CC1=O + hydrogen atom ([H])", "enthalpy_of_homolysis_kcal_per_mol": 102.2}
{"bond": "C-H", "radicals_formed": "C[CH]C1=CC(=O)C=CC1=O + hydrogen atom ([H])", "enthalpy_of_homolysis_kcal_per_mol": 83.3}
{"bond": "C-H", "radicals_formed": "CCC1=[C]C(=O)C=CC1=O + hydrogen atom ([H])", "enthalpy_of_homolysis_kcal_per_mol": 112.7}
{"bond": "C-H", "radicals_formed": "CCC1=CC(=O)[C]=CC1=O + hydrogen atom ([H])", "enthalpy_of_homolysis_kcal_per_mol": 113.0}
{"bond": "C-H", "radicals_formed": "CCC1=CC(=O)C=[C]C1=O + hydrogen atom ([H])", "enthalpy_of_homolysis_kcal_per_mol": 112.9}

## COC(=O)C1=CC(=O)C=CC1=O

{"bond": "C-O", "radicals_formed": "methyl radical ([CH3]) + [O]C(=O)C1=CC(=O)C=CC1=O", "enthalpy_of_homolysis_kcal_per_mol": 88.2}
{"bond": "C-O", "radicals_formed": "methoxy radical (C[O]) + O=[C]C1=CC(=O)C=CC1=O", "enthalpy_of_homolysis_kcal_per_mol": 85.5}
{"bond": "C-C", "radicals_formed": "CO[C]=O + O=C1[C]=CC(=O)C=C1", "enthalpy_of_homolysis_kcal_per_mol": 101.7}
{"bond": "C-H", "radicals_formed": "[CH2]OC(=O)C1=CC(=O)C=CC1=O + hydrogen atom ([H])", "enthalpy_of_homolysis_kcal_per_mol": 99.7}
{"bond": "C-H", "radicals_formed": "COC(=O)C1=[C]C(=O)C=CC1=O + hydrogen atom ([H])", "enthalpy_of_homolysis_kcal_per_mol": 114.1}
{"bond": "C-H", "radicals_formed": "COC(=O)C1=CC(=O)[C]=CC1=O + hydrogen atom ([H])", "enthalpy_of_homolysis_kcal_per_mol": 113.2}
{"bond": "C-H", "radicals_formed": "COC(=O)C1=CC(=O)C=[C]C1=O + hydrogen atom ([H])", "enthalpy_of_homolysis_kcal_per_mol": 113.1}

## COCC1=CC(=O)C=CC1=O

{"bond": "C-O", "radicals_formed": "methyl radical ([CH3]) + [O]CC1=CC(=O)C=CC1=O", "enthalpy_of_homolysis_kcal_per_mol": 84.7}
{"bond": "C-O", "radicals_formed": "methoxy radical (C[O]) + [CH2]C1=CC(=O)C=CC1=O", "enthalpy_of_homolysis_kcal_per_mol": 70.0}
{"bond": "C-C", "radicals_formed": "[CH2]OC + O=C1[C]=CC(=O)C=C1", "enthalpy_of_homolysis_kcal_per_mol": 101.7}
{"bond": "C-H", "radicals_formed": "[CH2]OCC1=CC(=O)C=CC1=O + hydrogen atom ([H])", "enthalpy_of_homolysis_kcal_per_mol": 97.2}
{"bond": "C-H", "radicals_formed": "CO[CH]C1=CC(=O)C=CC1=O + hydrogen atom ([H])", "enthalpy_of_homolysis_kcal_per_mol": 76.3}
{"bond": "C-H", "radicals_formed": "COCC1=[C]C(=O)C=CC1=O + hydrogen atom ([H])", "enthalpy_of_homolysis_kcal_per_mol": 114.9}
{"bond": "C-H", "radicals_formed": "COCC1=CC(=O)[C]=CC1=O + hydrogen atom ([H])", "enthalpy_of_homolysis_kcal_per_mol": 113.1}
{"bond": "C-H", "radicals_formed": "COCC1=CC(=O)C=[C]C1=O + hydrogen atom ([H])", "enthalpy_of_homolysis_kcal_per_mol": 112.9}